# Electron affinities of radicals (computed, isolated molecules, 298.15 K, ±0.02 eV)

| radical | anion | electron affinity (eV) |
| --- | --- | --- |
| C=CCCCCC[NH] | C=CCCCCC[NH-] | 0.807 |
| C#CCCC[CH]C(N)=O | C#CCCC[CH-]C(N)=O | 1.687 |
| CC(=O)CCC[CH]C(N)=O | CC(=O)CCC[CH-]C(N)=O | 1.714 |
| CC(=O)[CH]CCCC1CC1 | CC(=O)[CH-]CCCC1CC1 | 1.721 |
| [CH2]C(=O)CCCCC1CC1 | [CH2-]C(=O)CCCCC1CC1 | 1.931 |
| C=CCCC[CH]C(=O)OO | C=CCCC[CH-]C(=O)OO | 2.159 |
| C=CCCCCC(=O)O[O] | C=CCCCCC(=O)O[O-] | 2.272 |
| CC(=O)[CH]CCCC(N)=O | CC(=O)[CH-]CCCC(N)=O | 2.478 |
| [CH2]C(=O)CCCCC(N)=O | [CH2-]C(=O)CCCCC(N)=O | 2.538 |
| [C]#CCCCCCC | [C-]#CCCCCCC | 2.903 |
| [C]#CCCCCC(C)(C)C | [C-]#CCCCCC(C)(C)C | 2.962 |
| C#CCCCCC([NH])=O | C#CCCCCC([NH-])=O | 3.003 |
| CC(=O)CCCCC([NH])=O | CC(=O)CCCCC([NH-])=O | 3.067 |
| [C]#CCCCCP(C)(C)=O | [C-]#CCCCCP(C)(C)=O | 3.322 |
| [C]#CCCCCC(N)=O | [C-]#CCCCCC(N)=O | 3.537 |
| C=CCCCCP([O])(=O)O | C=CCCCCP(=O)([O-])O | 4.224 |